**Electron affinities of radicals, calculated (gas phase, 298.15 K, ±2 kJ/mol)**

radical,anion,electron affinity (kJ/mol)
[CH2]C(=O)c1cc(C=C)n[nH]1,C=Cc1cc(C([CH2-])=O)[nH]n1,238
C=CC1=N[N]C(C(C)=O)=C1,C=Cc1cc(C(C)=O)[n-]n1,326
C=CC1=N[N]C(C(C)C)=C1,C=Cc1cc(C(C)C)[n-]n1,266
C=CC1=CC(C(C)C)=N[N]1,C=Cc1cc(C(C)C)n[n-]1,266
C=CC1=CC(C=C)=N[N]1,C=Cc1cc(C=C)[n-]n1,272
C=CC1=CC(C=O)=N[N]1,C=Cc1cc(C=O)n[n-]1,337
C=Cc1cc(C[NH])n[nH]1,C=Cc1cc(C[NH-])n[nH]1,89
C=CC1=CC(CN)=N[N]1,C=Cc1cc(CN)n[n-]1,278
C=Cc1cc(C[O])[nH]n1,C=Cc1cc(C[O-])[nH]n1,257
C=CC1=N[N]C(CO)=C1,C=Cc1cc(CO)[n-]n1,299
C=CC1=N[N]C(Cl)=C1,C=Cc1cc(Cl)[n-]n1,303